## Computed deprotonation enthalpies (isolated molecules, 298.15 K, from a machine-learned potential, ±0.5 kcal/mol)

### CN(C=CO)Cc1ccc([N+](=O)[O-])cc1

ion formed,atom,deprotonation enthalpy (kcal/mol)
CN(C=C[O-])Cc1ccc([N+](=O)[O-])cc1,O,345.8

### CN(C=COC(F)(F)F)CS(C)=O

ion formed,atom,deprotonation enthalpy (kcal/mol)
CN(C=COC(F)(F)F)[CH-]S(C)=O,C,359.9
[CH2-]S(=O)CN(C)C=COC(F)(F)F,C,364.3

### CN(C=CS(C)(=O)=O)CC#N

ion formed,atom,deprotonation enthalpy (kcal/mol)
CN(C=CS(C)(=O)=O)[CH-]C#N,C,349.7
[CH2-]S(=O)(=O)C=CN(C)CC#N,C,365.9

### CN(C=CS(C)=O)COc1ccccc1

ion formed,atom,deprotonation enthalpy (kcal/mol)
[CH2-]S(=O)C=CN(C)COc1ccccc1,C,375.3

### CN(C=CS(C)=O)CP(C)C

ion formed,atom,deprotonation enthalpy (kcal/mol)
[CH2-]S(=O)C=CN(C)CP(C)C,C,374.9

### CN(C=CS)CN

ion formed,atom,deprotonation enthalpy (kcal/mol)
CN(C=C[S-])CN,S,345.0
CN(C=CS)C[NH-],N,378.4